# Computed conformers (gas phase, atoms numbered as in the SMILES, hydrogens last, ±0.004 eV)

## O=[N+]([O-])/C=C(\O)Cc1ccc(F)cc1

conformer: shape, energy above the lowest (eV)
1: O1-N2-C4-C5 0°; C4-C5-O6-H16 0°; C4-C5-C7-C8 0°; C5-C7-C8-C9 89°; hydrogen bond O6-H···O1 1.69 Å, 0.000
2: O1-N2-C4-C5 179°; C4-C5-O6-H16 1°; C4-C5-C7-C8 -113°; C5-C7-C8-C9 95°; hydrogen bond O6-H···O3 1.70 Å, 0.025
3: O1-N2-C4-C5 179°; C4-C5-O6-H16 0°; C4-C5-C7-C8 111°; C5-C7-C8-C9 -87°; hydrogen bond O6-H···O3 1.70 Å, 0.026
4: O1-N2-C4-C5 0°; C4-C5-O6-H16 1°; C4-C5-C7-C8 -110°; C5-C7-C8-C9 -77°; hydrogen bond O6-H···O1 1.70 Å, 0.026

## O=CN1C[C@H](C(=O)O)CC1=O

1: O1-C2-N3-C4 -1°; C4-C5-C6-O7 -107°; C5-C6-O8-H16 -178°, 0.000
2: O1-C2-N3-C4 -2°; C4-C5-C6-O7 -18°; C5-C6-O8-H16 177°, 0.007
3: O1-C2-N3-C4 0°; C4-C5-C6-O7 -105°; C5-C6-O8-H16 -178°, 0.009
4: O1-C2-N3-C4 -1°; C4-C5-C6-O7 -5°; C5-C6-O8-H16 179°, 0.021
5: O1-C2-N3-C4 -1°; C4-C5-C6-O7 115°; C5-C6-O8-H16 179°, 0.040

## CCCCCP(C)(C)=O

1: C1-C2-C3-C4 179°; C2-C3-C4-C5 179°; C3-C4-C5-P6 -176°; C4-C5-P6-C7 179°, 0.000
2: C1-C2-C3-C4 176°; C2-C3-C4-C5 57°; C3-C4-C5-P6 57°; C4-C5-P6-C7 58°, 0.023
3: C1-C2-C3-C4 64°; C2-C3-C4-C5 176°; C3-C4-C5-P6 -177°; C4-C5-P6-C7 -72°, 0.025
4: C1-C2-C3-C4 177°; C2-C3-C4-C5 63°; C3-C4-C5-P6 178°; C4-C5-P6-C7 178°, 0.026
5: C1-C2-C3-C4 -179°; C2-C3-C4-C5 -173°; C3-C4-C5-P6 -65°; C4-C5-P6-C7 93°, 0.034

## O=C1OC[C@H](CCl)[C@H]1CO

1: C4-C5-C6-Cl7 62°; C5-C8-C9-O10 -178°; C8-C9-O10-H19 -55°; hydrogen bond O10-H···O1 2.10 Å, 0.000
2: C4-C5-C6-Cl7 61°; C5-C8-C9-O10 61°; C8-C9-O10-H19 75°, 0.009
3: C4-C5-C6-Cl7 60°; C5-C8-C9-O10 -64°; C8-C9-O10-H19 -176°, 0.044
4: C4-C5-C6-Cl7 -61°; C5-C8-C9-O10 -61°; C8-C9-O10-H19 -173°, 0.063